# Effects of one substituent, computed (gas phase, 298.15 K, from a machine-learned potential, ±2 kJ/mol)

## Bond dissociation enthalpy

{"substituent": "ethynyl", "molecule": "C#CCCOC", "product": "C#C[CH]COC + [H]", "bond_dissociation_enthalpy_kj_per_mol": 378}
{"substituent": "hydroxy", "molecule": "COCCO", "product": "COC[CH]O + [H]", "bond_dissociation_enthalpy_kj_per_mol": 398}
{"substituent": "phenoxy", "molecule": "COCCOc1ccccc1", "product": "COC[CH]Oc1ccccc1 + [H]", "bond_dissociation_enthalpy_kj_per_mol": 402}
{"substituent": "dimethylphosphino", "molecule": "COCCP(C)C", "product": "COC[CH]P(C)C + [H]", "bond_dissociation_enthalpy_kj_per_mol": 403}
{"substituent": "carbamoyl", "molecule": "COCCC(N)=O", "product": "COC[CH]C(N)=O + [H]", "bond_dissociation_enthalpy_kj_per_mol": 406}
{"substituent": "allyl", "molecule": "C=CCCCOC", "product": "C=CC[CH]COC + [H]", "bond_dissociation_enthalpy_kj_per_mol": 420}
{"substituent": "H", "molecule": "CCOC", "product": "[CH2]COC + [H]", "bond_dissociation_enthalpy_kj_per_mol": 429}
{"substituent": "methylsulfonyl", "molecule": "COCCS(C)(=O)=O", "product": "COC[CH]S(C)(=O)=O + [H]", "bond_dissociation_enthalpy_kj_per_mol": 430}

{"substituent": "amino", "molecule": "Nc1cccc2cc(-c3ccccc3)[nH]c12", "product": "Nc1cccc2[c]c(-c3ccccc3)[nH]c12 + [H]", "bond_dissociation_enthalpy_kj_per_mol": 497}
{"substituent": "vinyl", "molecule": "C=Cc1cccc2cc(-c3ccccc3)[nH]c12", "product": "C=Cc1cccc2[c]c(-c3ccccc3)[nH]c12 + [H]", "bond_dissociation_enthalpy_kj_per_mol": 499}
{"substituent": "methyl", "molecule": "Cc1cccc2cc(-c3ccccc3)[nH]c12", "product": "Cc1cccc2[c]c(-c3ccccc3)[nH]c12 + [H]", "bond_dissociation_enthalpy_kj_per_mol": 500}
{"substituent": "hydroxy", "molecule": "Oc1cccc2cc(-c3ccccc3)[nH]c12", "product": "Oc1cccc2[c]c(-c3ccccc3)[nH]c12 + [H]", "bond_dissociation_enthalpy_kj_per_mol": 501}
{"substituent": "carbamoyl", "molecule": "NC(=O)c1cccc2cc(-c3ccccc3)[nH]c12", "product": "NC(=O)c1cccc2[c]c(-c3ccccc3)[nH]c12 + [H]", "bond_dissociation_enthalpy_kj_per_mol": 501}
{"substituent": "acetyl", "molecule": "CC(=O)c1cccc2cc(-c3ccccc3)[nH]c12", "product": "CC(=O)c1cccc2[c]c(-c3ccccc3)[nH]c12 + [H]", "bond_dissociation_enthalpy_kj_per_mol": 501}
{"substituent": "fluoro", "molecule": "Fc1cccc2cc(-c3ccccc3)[nH]c12", "product": "Fc1cccc2[c]c(-c3ccccc3)[nH]c12 + [H]", "bond_dissociation_enthalpy_kj_per_mol": 502}
{"substituent": "nitro", "molecule": "O=[N+]([O-])c1cccc2cc(-c3ccccc3)[nH]c12", "product": "O=[N+]([O-])c1cccc2[c]c(-c3ccccc3)[nH]c12 + [H]", "bond_dissociation_enthalpy_kj_per_mol": 503}

## Proton affinity

{"substituent": "trifluoromethoxy", "molecule": "O=C(O)N(O)OC(F)(F)F", "product": "OC(=[OH+])N(O)OC(F)(F)F", "proton_affinity_kj_per_mol": 768}
{"substituent": "H", "molecule": "O=C(O)NO", "product": "ONC(O)=[OH+]", "proton_affinity_kj_per_mol": 818}
{"substituent": "mercapto", "molecule": "O=C(O)N(O)S", "product": "OC(=[OH+])N(O)S", "proton_affinity_kj_per_mol": 826}
{"substituent": "methylsulfinyl", "molecule": "CS(=O)N(O)C(=O)O", "product": "CS(=O)N(O)C(O)=[OH+]", "proton_affinity_kj_per_mol": 828}
{"substituent": "vinyl", "molecule": "C=CN(O)C(=O)O", "product": "C=CN(O)C(O)=[OH+]", "proton_affinity_kj_per_mol": 831}
{"substituent": "dihydroxyboryl", "molecule": "O=C(O)N(O)B(O)O", "product": "OB(O)N(O)C(O)=[OH+]", "proton_affinity_kj_per_mol": 836}
{"substituent": "4-methoxyphenyl", "molecule": "COc1ccc(N(O)C(=O)O)cc1", "product": "COc1ccc(N(O)C(O)=[OH+])cc1", "proton_affinity_kj_per_mol": 877}